Enthalpies of isomers, calculated (gas phase, 298.15 K)

C8H16N2O2 (±0.2 kcal/mol)

isomer                            relative enthalpy (kcal/mol)
NC[C@@H]1N[C@@H](CCO)C[C@H]1C=O   0.0
NC[C@@H]1N[C@H](CCO)C[C@@H]1C=O   0.4
NC[C@@H]1N[C@H](CCO)C[C@H]1C=O    0.6
NC[C@@H]1N[C@@H](CCO)C[C@@H]1C=O  1.3

C8H10O4 (±0.2 kcal/mol)

isomer                   relative enthalpy (kcal/mol)
COC(=O)/C=C/C=C/CC(=O)O  0.0
COC(=O)/C=C\C=C\CC(=O)O  1.1
COC(=O)/C=C/C=C\CC(=O)O  1.1
COC(=O)/C=C\C=C/CC(=O)O  3.2

C10H10O5 (±0.2 kcal/mol)

isomer                      relative enthalpy (kcal/mol)
CC(=O)OCOC(=O)/C=C/c1ccco1  0.0
CC(=O)OCOC(=O)/C=C\c1ccco1  3.1

C4H9NOSi (±0.17 kcal/mol)

isomer                relative enthalpy (kcal/mol)
C/C([SiH3])=C/C(N)=O  0.0
C/C([SiH3])=C\C(N)=O  4.0

C7H12N2O3 (±0.5 kcal/mol)

isomer                        relative enthalpy (kcal/mol)
CC(=O)N/C=C\C(=O)OCCN         0.0
CC(=O)NC(=O)/C=C\[C@@H](O)CN  7.6
CN(C)/C=C/C(=O)OCC(N)=O       8.1
COC(CC#N)(NC(C)=O)OC          20.8

C11H16O (±0.2 kcal/mol)

isomer                          relative enthalpy (kcal/mol)
C(=C(\C1CCC1)C1CC1)/[C@@H]1CO1  0.0
C(=C(/C1CCC1)C1CC1)/[C@@H]1CO1  0.5

C14H10BrCl (±0.3 kcal/mol)

isomer                          relative enthalpy (kcal/mol)
Clc1ccc(-c2cccc(/C=C/Br)c2)cc1  0.0
Clc1ccc(-c2cccc(/C=C\Br)c2)cc1  0.8

C7H8N2O3 (±0.5 kcal/mol)

isomer                             relative enthalpy (kcal/mol)
C=C(C)N1C(=O)CC(=O)NC1=O           0.0
CC(=O)Oc1ccc(C(N)=O)[nH]1          4.1
CC(=O)N[C@@H]1C(=O)OC[C@@H]1C#N    13.0
O=C(O)CCOc1ccncn1                  13.5
COC[C@@H]1C(=O)NC(=O)[C@H]1C#N     20.4
CCOc1nccnc1C(=O)O                  20.6
COC(=O)c1ccnc(OC)n1                26.4
C=C[C@@H](O/C=C\CC#N)[N+](=O)[O-]  126.4